Geometry and vibrations, computed (isolated molecules, Å, at the energy minimum):

C=CN1C[C@H](Br)CC[C@](Cl)(C(=O)n2cnnc2)[C@]1(O)OCC#N, C13H15BrClN5O3:

Frequencies (harmonic, cm-1): 27, 42, 48, 62, 75, 90, 92, 116, 139, 145, 169, 171, 193, 200, 213, 232, 237, 268, 284, 305, 334, 340, 347, 368, 378, 396, 438, 451, 482, 520, 564, 575, 596, 610, 622, 659, 665, 684, 691, 718, 753, 762, 842, 846, 850, 865, 877, 906, 923, 927, 936, 970, 979, 985, 1006, 1035, 1039, 1056, 1058, 1075, 1099, 1108, 1117, 1165, 1182, 1204, 1218, 1239, 1253, 1270, 1308, 1313, 1314, 1320, 1340, 1351, 1366, 1378, 1394, 1399, 1405, 1410, 1444, 1470, 1488, 1491, 1498, 1519, 1529, 1546, 1679, 1757, 2296, 3060, 3086, 3089, 3095, 3104, 3132, 3133, 3139, 3148, 3172, 3247, 3267, 3292, 3297, 3686
Zero-point energy: 180.2 kcal/mol
Entropy at 298.15 K (vibrations below 60 cm^-1 counted as 60): 642.4 J/(mol K)
Rotational constants (GHz): 0.287, 0.149, 0.119

38
C13H15BrClN5O3
Br -0.046 -1.535 4.131
H 1.148 0.616 2.902
N 2.453 1.579 -1.686
C 1.133 1.104 -1.702
H -1.492 0.254 1.809
C -3.670 0.831 0.489
C -1.426 -2.469 -0.107
C 0.946 0.876 0.820
N 4.176 2.786 -2.356
H 0.109 1.549 0.996
Cl 1.602 -1.308 -0.748
N -1.333 -1.117 0.240
H 2.145 -0.495 1.991
C 3.576 1.247 -0.945
H -1.618 -3.379 1.821
H -1.389 -2.648 -1.168
O -1.501 1.090 -0.502
H -3.166 2.038 -1.139
H -3.154 0.298 -1.473
O -1.121 -0.655 -1.966
N -4.281 0.674 1.458
N 4.599 1.942 -1.324
O 0.420 1.414 -2.628
C 2.922 2.546 -2.559
H -2.040 -1.364 2.159
C -1.260 -0.797 1.657
C -1.583 -3.487 0.747
H 2.287 3.019 -3.285
C -2.898 1.062 -0.741
C 0.113 -1.138 2.223
H 3.588 0.485 -0.189
H -1.693 -4.480 0.342
C 0.670 0.212 -0.538
H 0.447 -2.075 1.790
C -0.857 -0.156 -0.708
C 1.157 -0.039 2.031
H 1.826 1.511 0.745
H -0.788 0.011 -2.586

C=CN1C[C@H](Br)CC[C@](Cl)(C(=O)n2cnnc2)[C@@]1(O)OCC#N, C13H15BrClN5O3:

Frequencies (harmonic, cm-1): 18, 31, 40, 58, 78, 85, 100, 116, 125, 142, 152, 172, 200, 212, 236, 246, 252, 257, 284, 298, 317, 345, 349, 356, 387, 388, 418, 461, 491, 502, 558, 576, 584, 615, 621, 648, 663, 696, 707, 726, 740, 778, 828, 845, 849, 876, 879, 917, 930, 934, 962, 976, 979, 1010, 1016, 1028, 1033, 1041, 1053, 1065, 1106, 1117, 1140, 1150, 1168, 1193, 1221, 1241, 1257, 1259, 1274, 1294, 1310, 1312, 1348, 1360, 1368, 1383, 1392, 1396, 1405, 1411, 1446, 1466, 1485, 1489, 1504, 1507, 1532, 1549, 1682, 1746, 2308, 3050, 3060, 3064, 3070, 3107, 3113, 3115, 3125, 3174, 3176, 3220, 3269, 3296, 3310, 3637
Zero-point energy: 179.9 kcal/mol
Entropy at 298.15 K (vibrations below 60 cm^-1 counted as 60): 643.4 J/(mol K)
Rotational constants (GHz): 0.227, 0.167, 0.115

38
C13H15BrClN5O3
C 3.002 2.229 2.700
N -4.569 1.592 2.196
C 2.914 2.565 0.553
C -3.738 0.811 2.018
C 1.583 -0.313 -0.590
C -0.725 -2.149 -1.165
H 1.976 -0.586 -2.683
O -0.346 -1.482 1.388
H -3.327 0.186 -3.044
H 2.617 2.523 -0.476
O -1.572 0.466 1.247
C -2.160 -0.170 -1.356
C -2.604 -0.468 -2.584
H -2.292 -1.341 -3.136
Br 1.585 -3.405 -2.218
H 1.806 -1.253 -0.078
H 2.515 0.247 -0.626
N 2.302 1.841 1.567
C 1.111 -0.582 -2.022
H -2.502 0.725 -0.859
N -1.288 -0.941 -0.596
H 0.124 -1.111 2.153
H 0.464 0.230 -2.356
H -3.078 -0.960 1.113
H -2.449 -0.674 2.744
N 3.922 3.087 2.407
N 3.868 3.298 1.024
H -0.058 -1.895 -3.231
C 0.592 0.469 0.292
C -0.686 -0.397 0.596
C 0.351 -1.880 -2.226
C 1.299 0.865 1.599
H 2.772 1.841 3.675
O 1.064 0.322 2.656
C -2.701 -0.199 1.798
H -0.302 -2.731 -0.356
H -1.535 -2.735 -1.602
Cl 0.065 1.975 -0.519

C=C[C@H](S/C=C/N)c1ccc([N+](=O)[O-])cc1, C11H12N2O2S:

Frequencies (harmonic, cm-1): 25, 34, 41, 55, 63, 92, 120, 147, 170, 230, 254, 262, 294, 326, 359, 387, 395, 417, 441, 470, 516, 530, 556, 612, 638, 700, 705, 753, 786, 806, 838, 849, 861, 871, 886, 935, 966, 976, 985, 996, 1008, 1035, 1087, 1117, 1134, 1145, 1187, 1199, 1216, 1238, 1289, 1317, 1320, 1333, 1341, 1353, 1386, 1443, 1463, 1533, 1584, 1646, 1648, 1655, 1682, 1690, 3071, 3144, 3158, 3164, 3186, 3190, 3194, 3234, 3235, 3240, 3584, 3697
Zero-point energy: 135.1 kcal/mol
Entropy at 298.15 K (vibrations below 60 cm^-1 counted as 60): 540.7 J/(mol K)
Rotational constants (GHz): 1.253, 0.183, 0.178

28
C11H12N2O2S
H 2.369 2.240 0.723
C -0.184 -1.973 0.376
H -1.127 5.138 2.046
H 0.536 -2.409 -3.397
O 0.079 -4.751 -3.390
C -0.303 -3.224 -0.210
C 0.321 0.496 0.255
H -2.066 3.462 -0.190
C -1.076 2.580 1.438
C -0.036 -3.347 -1.565
C 2.262 1.466 1.473
H -0.597 -4.091 0.358
H 0.591 1.232 -0.503
C 0.197 -0.862 -0.381
H -2.084 5.589 0.745
C 0.340 -2.267 -2.346
O -0.492 -5.605 -1.483
C 0.452 -1.023 -1.742
H -0.550 2.717 2.375
S -1.356 0.951 0.871
N -1.386 4.956 1.091
H 2.953 1.474 2.303
H 0.743 -0.166 -2.335
H 1.209 -0.225 2.136
H -0.401 -1.856 1.429
C 1.313 0.537 1.371
C -1.547 3.629 0.746
N -0.159 -4.668 -2.194

C=C[C@H](S/C=C\N)c1ccc([N+](=O)[O-])cc1, C11H12N2O2S:

Frequencies (harmonic, cm-1): 36, 39, 52, 63, 76, 95, 129, 149, 178, 234, 257, 269, 313, 331, 366, 395, 417, 434, 487, 511, 532, 578, 598, 615, 638, 686, 706, 731, 735, 782, 798, 842, 846, 874, 877, 940, 968, 970, 982, 992, 1021, 1034, 1091, 1117, 1133, 1151, 1160, 1197, 1202, 1229, 1291, 1317, 1318, 1341, 1352, 1383, 1385, 1441, 1466, 1532, 1581, 1619, 1644, 1652, 1682, 1688, 3062, 3145, 3163, 3173, 3182, 3202, 3215, 3232, 3233, 3240, 3570, 3706
Zero-point energy: 135.3 kcal/mol
Entropy at 298.15 K (vibrations below 60 cm^-1 counted as 60): 532.6 J/(mol K)
Rotational constants (GHz): 0.821, 0.294, 0.257

28
C11H12N2O2S
C -2.265 1.443 -0.187
N -0.455 2.647 0.883
C -0.021 -0.748 0.263
H -2.409 -3.674 -0.090
H -1.527 -1.903 1.222
C 2.588 0.160 0.090
C -2.528 -2.976 -0.908
C 0.482 -0.271 -0.947
H 2.190 0.573 -1.965
H -2.968 1.425 -1.006
C -2.103 -1.718 -0.809
O 4.661 0.580 1.003
H -2.244 -1.034 -1.638
C 0.821 -0.780 1.381
H 2.790 -0.355 2.157
S -2.430 0.257 1.091
H -3.010 -3.337 -1.804
H -0.328 1.891 1.537
O 4.337 1.108 -1.073
C -1.457 -1.166 0.420
H -0.145 -0.253 -1.825
H -1.323 3.167 -0.920
H 0.370 3.173 0.665
C -1.348 2.430 -0.127
C 2.129 -0.332 1.305
H 0.438 -1.151 2.322
N 3.966 0.651 -0.001
C 1.788 0.193 -1.039

C1CC[C@H]2CCCC[C@]23OCC[C@H]3CC1, C14H24O:

Frequencies (harmonic, cm-1): 85, 108, 124, 163, 191, 206, 230, 273, 283, 298, 311, 332, 387, 422, 428, 450, 480, 510, 534, 570, 588, 650, 697, 756, 804, 812, 836, 856, 862, 884, 904, 928, 943, 958, 967, 974, 994, 1004, 1026, 1044, 1061, 1067, 1093, 1097, 1117, 1125, 1141, 1152, 1168, 1179, 1181, 1194, 1206, 1223, 1234, 1254, 1276, 1287, 1295, 1310, 1317, 1323, 1325, 1356, 1364, 1368, 1369, 1379, 1382, 1390, 1391, 1394, 1396, 1407, 1412, 1414, 1475, 1484, 1489, 1490, 1493, 1497, 1498, 1507, 1516, 1520, 1532, 2994, 3002, 3012, 3018, 3021, 3032, 3036, 3038, 3039, 3040, 3044, 3046, 3050, 3054, 3062, 3070, 3077, 3082, 3086, 3089, 3093, 3096, 3106, 3108
Zero-point energy: 227.8 kcal/mol
Entropy at 298.15 K (vibrations below 60 cm^-1 counted as 60): 462.0 J/(mol K)
Rotational constants (GHz): 0.763, 0.621, 0.459

39
C14H24O
C 2.566 0.422 1.039
H -1.342 0.694 2.227
H -2.517 2.867 0.515
H 0.591 0.660 1.764
H -0.883 1.967 -1.058
C 0.631 -0.533 -0.016
H -1.732 -1.471 -2.200
H -2.825 -0.754 0.460
C -1.937 -0.131 0.329
O 1.598 -1.565 0.320
C -0.548 2.515 -0.178
C -1.027 -2.381 -0.370
C -1.611 2.400 0.909
C -1.975 0.985 1.389
H -2.029 0.291 -0.674
H -0.504 3.561 -0.491
C 0.871 2.094 0.193
H 1.726 0.003 -1.779
H -2.008 -2.764 -0.079
H 1.173 -2.387 -2.030
H 3.154 0.671 0.153
C -0.959 -2.175 -1.880
C 2.546 -1.073 1.256
H -0.288 -3.132 -0.087
C 0.723 -0.349 -1.531
H 2.963 0.978 1.888
H -0.627 -1.362 1.468
H -2.984 1.039 1.800
H 2.232 -1.313 2.278
H -1.163 -3.117 -2.392
C 0.413 -1.644 -2.276
H -1.315 3.002 1.773
H 1.263 2.813 0.919
H 0.462 -1.469 -3.352
C -0.740 -1.092 0.412
H 0.022 0.421 -1.855
C 1.085 0.707 0.792
H 3.496 -1.568 1.060
H 1.502 2.191 -0.694

C1CC[C@H]2CCCC[C@@]23OCC[C@H]3CC1, C14H24O:

Frequencies (harmonic, cm-1): 78, 84, 118, 126, 171, 223, 238, 252, 287, 308, 342, 344, 381, 404, 430, 443, 479, 518, 546, 598, 651, 720, 753, 776, 807, 815, 824, 832, 870, 886, 895, 916, 936, 946, 965, 981, 986, 1016, 1027, 1043, 1048, 1074, 1084, 1100, 1105, 1110, 1139, 1151, 1159, 1169, 1179, 1180, 1212, 1220, 1236, 1258, 1260, 1270, 1290, 1306, 1313, 1316, 1321, 1334, 1360, 1366, 1370, 1376, 1382, 1386, 1394, 1396, 1402, 1408, 1409, 1419, 1483, 1484, 1487, 1492, 1494, 1496, 1503, 1505, 1517, 1536, 1540, 3010, 3011, 3011, 3013, 3022, 3026, 3030, 3032, 3034, 3039, 3041, 3045, 3050, 3053, 3068, 3070, 3077, 3079, 3085, 3086, 3096, 3100, 3124, 3133
Zero-point energy: 227.9 kcal/mol
Entropy at 298.15 K (vibrations below 60 cm^-1 counted as 60): 465.7 J/(mol K)
Rotational constants (GHz): 0.838, 0.597, 0.424

39
C14H24O
H -1.117 -1.699 0.772
H 1.452 1.297 -1.995
H 2.793 -0.767 -1.715
H 3.361 0.310 1.078
H 2.110 -1.624 1.908
H -0.680 -0.311 3.442
H -2.173 -1.000 2.846
C 1.942 -1.287 0.883
H -2.169 1.477 2.935
O 0.249 -1.120 -1.392
H -1.905 0.682 -2.877
C -1.719 0.958 2.085
C -2.250 0.370 -0.389
C -2.710 0.985 0.933
C 0.650 -0.456 0.864
H 1.791 -2.179 0.271
H -2.979 2.028 0.741
H -0.331 1.445 -2.973
H -2.259 -0.718 -0.349
H -0.765 1.909 -0.686
H 3.729 0.671 -1.328
C -0.229 -0.709 -2.669
H 0.847 0.437 1.467
H 4.037 -1.155 0.382
C -0.901 0.854 -0.939
H -0.040 -2.089 2.069
H -3.011 0.635 -1.126
C -0.896 0.661 -2.472
C 0.379 0.046 -0.570
H -0.925 -1.471 -3.016
C -0.482 -1.248 1.530
H -0.838 1.546 1.815
C 2.892 0.052 -0.999
C 1.610 0.871 -1.005
H -3.633 0.485 1.242
H 1.705 1.715 -0.315
C 3.154 -0.514 0.387
C -1.290 -0.431 2.542
H 0.602 -0.654 -3.377